Calculated positions (Å), relaxed molecules. Atoms in no particular order

Positions:
O1 -0.990 0.348 -2.642
H2 2.774 2.425 1.117
S3 0.401 0.356 -3.006
H4 2.254 1.404 3.305
H5 1.989 3.136 -1.054
H6 -3.314 -2.716 1.819
C7 0.441 0.481 2.622
C8 -0.430 0.297 1.552
C9 1.589 1.254 2.467
C10 -2.812 -2.689 0.852
O11 -0.521 -2.234 0.393
C12 1.200 -0.981 -2.181
O13 0.762 0.296 -4.393
H14 -3.494 -2.214 0.144
C15 -1.656 -0.555 1.675
C16 -0.134 0.879 0.323
C17 -1.549 -1.874 0.918
H18 -1.868 -0.796 2.720
H19 0.221 0.028 3.578
H20 0.748 -1.880 -2.597
H21 -2.538 -0.031 1.300
C22 1.031 1.623 0.144
H23 1.012 -0.940 -1.112
H24 -0.816 0.749 -0.506
C25 1.185 1.819 -2.400
H26 -2.589 -3.694 0.511
C27 1.406 2.226 -1.141
H28 2.260 -0.944 -2.415
C29 1.880 1.827 1.239
H30 1.557 2.403 -3.231

Bonds of each atom but hydrogen, with their lengths:
O1: S3 1.438
S3: O1 1.438, C12 1.763, O13 1.434, C25 1.767
C7: C8 1.392, C9 1.393, H19 1.081
C8: C7 1.392, C15 1.498, C16 1.392
C9: H4 1.080, C7 1.393, C29 1.386
C10: H6 1.090, H14 1.092, C17 1.505, H26 1.084
O11: C17 1.209
C12: S3 1.763, H20 1.089, H23 1.086, H28 1.086
O13: S3 1.434
C15: C8 1.498, C17 1.525, H18 1.093, H21 1.092
C16: C8 1.392, C22 1.394, H24 1.081
C17: C10 1.505, O11 1.209, C15 1.525
C22: C16 1.394, C27 1.468, C29 1.401
C25: S3 1.767, C27 1.341, H30 1.082
C27: H5 1.084, C22 1.468, C25 1.341
C29: H2 1.082, C9 1.386, C22 1.401

Double bonds: O1=S3, S3=O13, O11=C17, C25=C27
Aromatic bonds: C7:C8, C7:C9, C8:C16, C9:C29, C16:C22, C22:C29

SMILES: CC(=O)Cc1cccc(/C=C\S(C)(=O)=O)c1

Atoms in the order of the SMILES: C10, C17, O11, C15, C8, C7, C9, C29, C22, C27, C25, S3, C12, O1, O13, C16

Positions:
C1 1.794 0.744 -0.541
H2 3.668 -0.023 -0.448
C3 0.146 0.646 1.226
H4 -2.824 1.951 0.347
C5 -0.975 -2.273 -0.211
H6 3.212 0.477 -1.966
H7 -2.355 1.213 1.886
S8 -3.240 -0.357 0.294
H9 -1.481 -2.799 -1.018
S10 0.270 -3.396 0.445
C11 0.795 1.197 -1.411
H12 -0.521 -1.362 -0.586
C13 1.454 0.481 0.786
H14 0.857 -2.488 1.234
C15 -2.279 1.124 0.805
N16 3.113 0.630 -0.976
H17 -1.270 1.682 -1.660
C18 -0.857 1.075 0.357
C19 -0.506 1.355 -0.964
S20 -2.168 -1.878 1.107
H21 -0.102 0.425 2.254
H22 2.219 0.152 1.477
H23 1.047 1.423 -2.440

Bonds of each atom but hydrogen, with their lengths:
C1: C11 1.400, C13 1.395, N16 1.394
C3: C13 1.390, C18 1.395, H21 1.080
C5: H9 1.088, S10 1.800, H12 1.085, S20 1.821
S8: C15 1.838, S20 2.031
S10: C5 1.800, H14 1.338
C11: C1 1.400, C19 1.385, H23 1.083
C13: C1 1.395, C3 1.390, H22 1.082
C15: H4 1.091, H7 1.087, S8 1.838, C18 1.492
N16: C1 1.394, H2 1.007, H6 1.007
C18: C3 1.395, C15 1.492, C19 1.395
C19: C11 1.385, H17 1.084, C18 1.395
S20: C5 1.821, S8 2.031

Aromatic bonds: C1:C11, C1:C13, C3:C13, C3:C18, C11:C19, C18:C19

SMILES: Nc1ccc(CSSCS)cc1

Atoms in the order of the SMILES: N16, C1, C13, C3, C18, C15, S8, S20, C5, S10, C19, C11

Positions:
Si1 -1.692 0.393 -0.904
F2 1.610 -0.895 2.209
H3 -2.049 1.443 0.064
F4 -0.438 -0.406 1.750
C5 1.075 -0.536 -0.050
C6 0.837 -0.180 1.392
C7 0.229 0.295 -1.011
H8 0.825 -1.591 -0.168
O9 0.784 0.908 -1.902
H10 -2.150 0.739 -2.256
H11 -2.246 -0.903 -0.472
H12 2.126 -0.380 -0.282
F13 1.085 1.112 1.628

Bonds of each atom but hydrogen, with their lengths:
Si1: H3 1.472, C7 1.926, H10 1.469, H11 1.474
F2: C6 1.333
F4: C6 1.343
C5: C6 1.504, C7 1.526, H8 1.091, H12 1.088
C6: F2 1.333, F4 1.343, C5 1.504, F13 1.337
C7: Si1 1.926, C5 1.526, O9 1.216
O9: C7 1.216
F13: C6 1.337

Double bond: C7=O9

SMILES: O=C([SiH3])CC(F)(F)F

Atoms in the order of the SMILES: O9, C7, Si1, C5, C6, F4, F2, F13

Positions:
H1 -2.084 1.717 -0.229
H2 -2.749 -0.605 -3.030
H3 0.646 -0.593 -0.307
H4 2.299 -2.113 1.853
C5 -0.349 0.935 0.753
H6 -2.424 0.563 1.079
C7 2.770 -1.280 1.332
O8 -0.012 2.008 1.201
O9 -1.951 -0.315 -0.642
H10 1.748 0.282 2.413
H11 3.737 -1.098 1.798
H12 2.948 -1.592 0.302
H13 -2.769 1.122 -2.571
H14 0.003 -1.093 1.225
O15 -1.180 0.011 -1.832
H16 -1.548 0.519 -3.722
C17 1.893 -0.037 1.380
C18 -1.771 0.778 0.230
H19 2.388 0.794 0.876
C20 0.541 -0.277 0.734
C21 -2.137 0.275 -2.841

Bonds of each atom but hydrogen, with their lengths:
C5: O8 1.211, C18 1.523, C20 1.504
C7: H4 1.090, H11 1.089, H12 1.091, C17 1.522
O8: C5 1.211
O9: O15 1.455, C18 1.410
O15: O9 1.455, C21 1.415
C17: C7 1.522, H10 1.091, H19 1.091, C20 1.518
C18: H1 1.091, C5 1.523, H6 1.092, O9 1.410
C20: H3 1.093, C5 1.504, H14 1.094, C17 1.518
C21: H2 1.088, H13 1.091, O15 1.415, H16 1.087

Double bond: C5=O8

SMILES: CCCC(=O)COOC

Atoms in the order of the SMILES: C7, C17, C20, C5, O8, C18, O9, O15, C21

Positions:
H1 -0.527 3.167 0.243
O2 1.228 -3.344 0.251
C3 0.657 -2.244 -0.229
C4 -0.280 1.055 0.585
C5 -0.482 2.238 -0.323
H6 0.644 -2.215 -1.313
C7 -0.430 -0.260 -0.139
H8 1.179 -3.292 1.214
O9 -1.078 -0.388 -1.152
N10 0.198 -1.335 0.530
H11 0.695 1.100 1.067
H12 -1.378 2.122 -0.928
H13 -1.027 1.068 1.382
F14 0.601 2.330 -1.190

Bonds of each atom but hydrogen, with their lengths:
O2: C3 1.329, H8 0.966
C3: O2 1.329, H6 1.084, N10 1.270
C4: C5 1.505, C7 1.509, H11 1.089, H13 1.092
C5: H1 1.089, C4 1.505, H12 1.087, F14 1.390
C7: C4 1.509, O9 1.209, N10 1.413
O9: C7 1.209
N10: C3 1.270, C7 1.413
F14: C5 1.390

Double bonds: C3=N10, C7=O9

SMILES: O=C(CCF)/N=C/O

Atoms in the order of the SMILES: O9, C7, C4, C5, F14, N10, C3, O2

Positions:
C1 -2.891 -1.249 0.719
C2 -4.584 0.684 -0.335
C3 0.631 1.961 0.694
H4 -2.901 2.018 -0.222
C5 1.388 0.140 -0.868
H6 3.071 1.556 1.702
C7 -4.200 -1.572 0.397
H8 1.038 2.807 1.236
H9 -6.076 -0.858 -0.378
C10 -5.055 -0.605 -0.128
H11 2.153 -1.413 -2.125
C12 4.630 -1.845 -1.073
C13 3.822 -0.016 0.455
H14 5.533 -1.329 -1.398
O15 -0.443 2.314 -0.205
H16 -4.556 -2.578 0.560
H17 4.909 -2.515 -0.260
H18 4.271 -2.451 -1.901
C19 -0.758 1.601 0.972
C20 3.582 -0.865 -0.626
C21 1.634 0.979 0.214
H22 -2.211 -1.980 1.133
H23 -1.359 2.151 1.690
H24 -5.236 1.438 -0.754
C25 -2.433 0.049 0.510
C26 2.356 -0.767 -1.280
C27 -3.269 1.022 -0.025
H28 4.771 -0.067 0.974
C29 2.863 0.898 0.867
H30 0.443 0.206 -1.386
O31 -1.119 0.282 0.840

Bonds of each atom but hydrogen, with their lengths:
C1: C7 1.386, H22 1.081, C25 1.392
C2: C10 1.388, H24 1.081, C27 1.393
C3: H8 1.084, O15 1.444, C19 1.462, C21 1.483
C5: C21 1.391, C26 1.389, H30 1.080
C7: C1 1.386, C10 1.393, H16 1.080
C10: C2 1.388, C7 1.393, H9 1.081
C12: H14 1.090, H17 1.090, H18 1.087, C20 1.503
C13: C20 1.395, H28 1.083, C29 1.387
O15: C3 1.444, C19 1.412
C19: C3 1.462, O15 1.412, H23 1.086, O31 1.374
C20: C12 1.503, C13 1.395, C26 1.393
C21: C3 1.483, C5 1.391, C29 1.394
C25: C1 1.392, C27 1.390, O31 1.375
C26: C5 1.389, H11 1.083, C20 1.393
C27: C2 1.393, H4 1.080, C25 1.390
C29: H6 1.083, C13 1.387, C21 1.394
O31: C19 1.374, C25 1.375

Aromatic bonds: C1:C7, C1:C25, C2:C10, C2:C27, C5:C21, C5:C26, C7:C10, C13:C20, C13:C29, C20:C26, C21:C29, C25:C27

SMILES: Cc1ccc([C@H]2O[C@H]2Oc2ccccc2)cc1

Atoms in the order of the SMILES: C12, C20, C26, C5, C21, C3, O15, C19, O31, C25, C1, C7, C10, C2, C27, C29, C13

Positions:
H1 1.632 -1.794 1.632
H2 3.200 -1.329 0.930
C3 -0.647 -0.173 -0.876
H4 -1.414 -0.433 -1.599
H5 -0.348 1.776 -1.631
C6 0.367 -1.173 -0.582
H7 0.505 1.456 -0.117
C8 -1.578 1.914 0.126
H9 -1.415 0.565 1.501
H10 -1.483 2.999 0.128
H11 -2.531 1.666 -0.358
O12 1.597 -0.758 -0.163
H13 0.362 -2.140 -1.076
C14 2.205 -1.702 0.709
O15 -1.585 1.511 1.481
C16 -0.428 1.294 -0.655
O17 -0.720 -1.001 0.323
H18 2.281 -2.679 0.228

Bonds of each atom but hydrogen, with their lengths:
C3: H4 1.086, C6 1.454, C16 1.500, O17 1.459
C6: C3 1.454, O12 1.364, H13 1.086, O17 1.425
C8: H10 1.089, H11 1.097, O15 1.414, C16 1.522
O12: C6 1.364, C14 1.422
C14: H1 1.090, H2 1.085, O12 1.422, H18 1.092
O15: C8 1.414, H9 0.961
C16: C3 1.500, H5 1.091, H7 1.089, C8 1.522
O17: C3 1.459, C6 1.425

SMILES: CO[C@H]1O[C@H]1CCO

Atoms in the order of the SMILES: C14, O12, C6, O17, C3, C16, C8, O15

Positions:
H1 -3.715 -2.308 0.066
H2 -3.835 -0.153 1.262
H3 3.117 -0.942 -0.339
O4 4.929 1.654 1.941
C5 -1.308 -1.072 -0.094
H6 5.797 1.994 1.689
C7 1.094 -0.681 0.193
H8 3.225 1.014 -1.465
C9 -2.480 -0.770 -0.991
O10 4.914 1.209 -0.250
C11 -3.804 -1.404 -0.529
H12 -2.179 -0.906 -2.030
C13 -4.136 -0.094 0.219
O14 2.328 0.722 -1.267
H15 2.990 0.040 1.966
H16 -4.473 -1.573 -1.371
C17 -0.022 -0.439 -0.495
C18 2.432 -0.109 -0.133
C19 2.972 0.661 1.070
C20 4.356 1.187 0.821
H21 1.038 -1.339 1.054
H22 -3.507 1.101 -1.518
H23 2.322 1.513 1.280
H24 -5.156 0.275 0.159
H25 -0.005 0.203 -1.365
C26 -3.074 0.630 -0.638
O27 -1.407 -1.754 0.908
H28 -2.414 1.339 -0.142

Bonds of each atom but hydrogen, with their lengths:
O4: H6 0.966, C20 1.342
C5: C9 1.506, C17 1.488, O27 1.216
C7: C17 1.333, C18 1.491, H21 1.085
C9: C5 1.506, C11 1.539, H12 1.090, C26 1.561
O10: C20 1.208
C11: H1 1.086, C9 1.539, C13 1.545, H16 1.089
C13: H2 1.087, C11 1.545, H24 1.086, C26 1.545
O14: H8 0.964, C18 1.410
C17: C5 1.488, C7 1.333, H25 1.081
C18: H3 1.098, C7 1.491, O14 1.410, C19 1.527
C19: H15 1.090, C18 1.527, C20 1.501, H23 1.092
C20: O4 1.342, O10 1.208, C19 1.501
C26: C9 1.561, C13 1.545, H22 1.088, H28 1.088
O27: C5 1.216

Double bonds: C5=O27, C7=C17, O10=C20

SMILES: O=C(O)C[C@H](O)/C=C/C(=O)C1CCC1

Atoms in the order of the SMILES: O10, C20, O4, C19, C18, O14, C7, C17, C5, O27, C9, C11, C13, C26